# Calculated bond dissociation enthalpies of NC(=O)c1cccc(CCCO)c1 (gas phase, 298.15 K, ±2 kJ/mol)

{"bond": "C-C", "radicals_formed": "[CH2]c1cccc(C(N)=O)c1 + [CH2]CO", "bond_dissociation_enthalpy_kj_per_mol": 330.7}
{"bond": "C-C", "radicals_formed": "[CH2]Cc1cccc(C(N)=O)c1 + [CH2]O", "bond_dissociation_enthalpy_kj_per_mol": 368.9}
{"bond": "C-H", "radicals_formed": "NC(=O)c1cccc([CH]CCO)c1 + hydrogen atom ([H])", "bond_dissociation_enthalpy_kj_per_mol": 374.8}
{"bond": "C-O", "radicals_formed": "[CH2]CCc1cccc(C(N)=O)c1 + hydroxyl radical ([OH])", "bond_dissociation_enthalpy_kj_per_mol": 399.1}
{"bond": "C-H", "radicals_formed": "NC(=O)c1cccc(CC[CH]O)c1 + hydrogen atom ([H])", "bond_dissociation_enthalpy_kj_per_mol": 400.1}
{"bond": "C-N", "radicals_formed": "amino radical ([NH2]) + O=[C]c1cccc(CCCO)c1", "bond_dissociation_enthalpy_kj_per_mol": 411.1}
{"bond": "C-H", "radicals_formed": "NC(=O)c1cccc(C[CH]CO)c1 + hydrogen atom ([H])", "bond_dissociation_enthalpy_kj_per_mol": 416.2}
{"bond": "C-C", "radicals_formed": "N[C]=O + OCCCc1c[c]ccc1", "bond_dissociation_enthalpy_kj_per_mol": 422.6}
{"bond": "C-C", "radicals_formed": "NC(=O)c1c[c]ccc1 + [CH2]CCO", "bond_dissociation_enthalpy_kj_per_mol": 437.3}
{"bond": "O-H", "radicals_formed": "NC(=O)c1cccc(CCC[O])c1 + hydrogen atom ([H])", "bond_dissociation_enthalpy_kj_per_mol": 440.2}
{"bond": "C-H", "radicals_formed": "NC(=O)c1[c]c(CCCO)ccc1 + hydrogen atom ([H])", "bond_dissociation_enthalpy_kj_per_mol": 465.8}
{"bond": "N-H", "radicals_formed": "[NH]C(=O)c1cccc(CCCO)c1 + hydrogen atom ([H])", "bond_dissociation_enthalpy_kj_per_mol": 466.0}
{"bond": "C-H", "radicals_formed": "NC(=O)c1[c]ccc(CCCO)c1 + hydrogen atom ([H])", "bond_dissociation_enthalpy_kj_per_mol": 466.8}
{"bond": "C-H", "radicals_formed": "NC(=O)c1cc[c]c(CCCO)c1 + hydrogen atom ([H])", "bond_dissociation_enthalpy_kj_per_mol": 471.1}
{"bond": "C-H", "radicals_formed": "NC(=O)c1c[c]cc(CCCO)c1 + hydrogen atom ([H])", "bond_dissociation_enthalpy_kj_per_mol": 471.2}